Reaction energies (computed, gas phase, 298.15 K, ±0.03 eV)

reaction: type, reaction enthalpy (eV)
CC(O)(C#N)C=CCC1CC1 -> CC(=O)C=CCC1CC1 + C#N: reverse of the addition of hydrogen cyanide to the carbonyl group, 0.374